**Enthalpies of isomers of C7H11NO2 (calculated, gas phase, 298.15 K, machine-learned potential, ±0.2 kcal/mol)**

isomer: enthalpy above the lowest of these (kcal/mol)
- NCCC(=O)/C=C\CC=O: 0.1
- NCCC(=O)/C=C/CC=O: 0.0